## Calculated bonds broken and formed (gas phase, 298.15 K, bond dissociation enthalpies in kJ/mol, ±2 kJ/mol)

COCC=NCC#N + hydrogen sulfide (S) → COCC=NCS + hydrogen cyanide (C#N): ΔH 32 kJ/mol
  broken: C-C in COCC=NCC#N 441, S-H in hydrogen sulfide (S) 380
  formed: C-S in COCC=NCS 261, C-H in hydrogen cyanide (C#N) 528